Reaction energies, calculated (gas phase, 298.15 K, machine-learned potential, ±0.03 eV)

reaction	type	heat of reaction (eV)
C[Si](C)(C)CCC(N)O + hydrogen bromide (Br) = C[Si](C)(C)CCC(O)Br + ammonia (N)	reverse of the exchange of bromine for amino	-0.092
C[Si](C)(C)CC=CBr + water (O) = C[Si](C)(C)CCC(O)Br	reverse of the loss of water	-0.484